Reaction enthalpies from bond strengths (computed, gas phase, 298.15 K, bond dissociation enthalpies in kJ/mol, from a machine-learned potential, ±2 kJ/mol):

CN(O)c1nnns1 + CCl -> C + ON(CCl)c1nnns1
Broken: H-C in CN(O)c1nnns1 397, C-Cl in CCl 350
Formed: H-C in C 438, C-Cl in ON(CCl)c1nnns1 321
ΔH = 747 - 759 = -12 kJ/mol

COc1ccc(C=NC(=O)CC#N)cc1 + O -> COc1ccc(C=NC(=O)CO)cc1 + C#N
Broken: C-C in COc1ccc(C=NC(=O)CC#N)cc1 472, O-H in O 496
Formed: C-O in COc1ccc(C=NC(=O)CO)cc1 379, C-H in C#N 528
ΔH = 968 - 907 = 61 kJ/mol